Computed bond dissociation enthalpy by substituent (gas phase, 298.15 K, machine-learned potential, ±2 kJ/mol)

substituent: molecule | product | bond dissociation enthalpy (kJ/mol)
trifluoromethyl: CC(=O)Nc1ccccc1C(F)(F)F | CC(=O)Nc1c[c]ccc1C(F)(F)F + [H] | 462
formyl: CC(=O)Nc1ccccc1C=O | CC(=O)Nc1c[c]ccc1C=O + [H] | 471
methoxycarbonyl: COC(=O)c1ccccc1NC(C)=O | COC(=O)c1cc[c]cc1NC(C)=O + [H] | 471
H: CC(=O)Nc1ccccc1 (acetamidobenzene) | CC(=O)Nc1c[c]ccc1 + [H] | 471
carbamoyl: CC(=O)Nc1ccccc1C(N)=O | CC(=O)Nc1c[c]ccc1C(N)=O + [H] | 471
methylthio: CSc1ccccc1NC(C)=O | CSc1cc[c]cc1NC(C)=O + [H] | 471
hydroxymethyl: CC(=O)Nc1ccccc1CO | CC(=O)Nc1c[c]ccc1CO + [H] | 471
cyclopropyl: CC(=O)Nc1ccccc1C1CC1 | CC(=O)Nc1c[c]ccc1C1CC1 + [H] | 471
mercapto: CC(=O)Nc1ccccc1S | CC(=O)Nc1c[c]ccc1S + [H] | 472
vinyl: C=Cc1ccccc1NC(C)=O | C=Cc1cc[c]cc1NC(C)=O + [H] | 472
ethyl: CCc1ccccc1NC(C)=O | CCc1cc[c]cc1NC(C)=O + [H] | 472
methyl: CC(=O)Nc1ccccc1C | CC(=O)Nc1c[c]ccc1C + [H] | 472
isopropyl: CC(=O)Nc1ccccc1C(C)C | CC(=O)Nc1c[c]ccc1C(C)C + [H] | 472
dimethylamino: CC(=O)Nc1ccccc1N(C)C | CC(=O)Nc1c[c]ccc1N(C)C + [H] | 472
bromo: CC(=O)Nc1ccccc1Br | CC(=O)Nc1c[c]ccc1Br + [H] | 473
chloro: CC(=O)Nc1ccccc1Cl | CC(=O)Nc1c[c]ccc1Cl + [H] | 473
acetamido: CC(=O)Nc1ccccc1NC(C)=O | CC(=O)Nc1c[c]ccc1NC(C)=O + [H] | 474
fluoro: CC(=O)Nc1ccccc1F | CC(=O)Nc1c[c]ccc1F + [H] | 474
methoxy: COc1ccccc1NC(C)=O | COc1cc[c]cc1NC(C)=O + [H] | 474
hydroxy: CC(=O)Nc1ccccc1O | CC(=O)Nc1c[c]ccc1O + [H] | 476

bromo: CCC(=O)CBr | [CH2]C + O=[C]CBr | 348
amino: CCC(=O)CN | [CH2]C + NC[C]=O | 349
H: CCC(C)=O (2-butanone) | [CH2]C + C[C]=O | 349
isopropyl: CCC(=O)CC(C)C | [CH2]C + CC(C)C[C]=O | 350
diazomethyl: CCC(=O)CC=[N+]=[N-] | [CH2]C + [N-]=[N+]=CC[C]=O | 350
mercapto: CCC(=O)CS | [CH2]C + O=[C]CS | 352
4-methoxyphenyl: CCC(=O)Cc1ccc(OC)cc1 | [CH2]C + COc1ccc(C[C]=O)cc1 | 353
aminomethyl: CCC(=O)CCN | [CH2]C + NCC[C]=O | 353
methoxymethyl: CCC(=O)CCOC | [CH2]C + COCC[C]=O | 353
4-nitrophenyl: CCC(=O)Cc1ccc([N+](=O)[O-])cc1 | [CH2]C + O=[C]Cc1ccc([N+](=O)[O-])cc1 | 354
fluoromethyl: CCC(=O)CCF | [CH2]C + O=[C]CCF | 354
formyl: CCC(=O)CC=O | [CH2]C + O=[C]CC=O | 354
methylthio: CCC(=O)CSC | [CH2]C + CSC[C]=O | 354
methoxycarbonyl: CCC(=O)CC(=O)OC | [CH2]C + COC(=O)C[C]=O | 354
carboxy: CCC(=O)CC(=O)O | [CH2]C + O=[C]CC(=O)O | 357
fluoro: CCC(=O)CF | [CH2]C + O=[C]CF | 358
methylsulfonyloxy: CCC(=O)COS(C)(=O)=O | [CH2]C + CS(=O)(=O)OC[C]=O | 359
cyano: CCC(=O)CC#N | [CH2]C + N#CC[C]=O | 363
methylsulfonyl: CCC(=O)CS(C)(=O)=O | [CH2]C + CS(=O)(=O)C[C]=O | 367
phosphonooxy: CCC(=O)COP(=O)(O)O | [CH2]C + O=[C]COP(=O)(O)O | 367